Calculated bonds broken and formed (gas phase, 298.15 K, bond dissociation enthalpies in kJ/mol, ±2 kJ/mol):

COCS(=O)(=O)NCN(C)C + Br (hydrogen bromide) → CBr (bromomethane) + CN(C)CNS(=O)(=O)CO; broken C-O in COCS(=O)(=O)NCN(C)C 345.7, Br-H in Br (hydrogen bromide) 364.7; formed C-Br in CBr (bromomethane) 293.5, O-H in CN(C)CNS(=O)(=O)CO 455.3; ΔH 710.4 - 748.8 = -38.4 kJ/mol

CC(=O)c1cccc(S(=O)(=O)NCS(C)(=O)=O)c1 + Cl (hydrogen chloride) → CC(=O)c1cccc(S(=O)(=O)NC(Cl)S(C)(=O)=O)c1 + [H][H] (hydrogen); broken C-H in CC(=O)c1cccc(S(=O)(=O)NCS(C)(=O)=O)c1 386.7, Cl-H in Cl (hydrogen chloride) 431.1; formed C-Cl in CC(=O)c1cccc(S(=O)(=O)NC(Cl)S(C)(=O)=O)c1 305.6, H-H in [H][H] (hydrogen) 435.4; ΔH 817.8 - 741.0 = 76.8 kJ/mol

C=CCOC(C#N)C=C + [H][H] (hydrogen) → C=CC(C#N)OC + C=C (ethylene); broken C-C in C=CCOC(C#N)C=C 415.6, H-H in [H][H] (hydrogen) 435.4; formed C-H in C=CC(C#N)OC 410.9, C-H in C=C (ethylene) 462.1; ΔH 851.0 - 873.0 = -22.0 kJ/mol